# Reaction enthalpies from bond strengths, calculated (isolated molecules, 298.15 K, bond dissociation enthalpies in kJ/mol, from a machine-learned potential, ±2 kJ/mol)

C=C(COC=CC1CC1)C(C)=O + hydrogen, [H][H] -> C=C(C)C(C)=O + OC=CC1CC1
Broken: C-O in C=C(COC=CC1CC1)C(C)=O 194.2, H-H in hydrogen, [H][H] 435.4
Formed: C-H in C=C(C)C(C)=O 376.0, O-H in OC=CC1CC1 334.1
ΔH = 629.6 - 710.1 = -80.5 kJ/mol